## Computed conformers (isolated molecules, atoms numbered as in the SMILES, hydrogens last, from a machine-learned potential, ±0.1 kcal/mol)

### CC(C)c1nc(N(N)B(O)O/C=N/O)c(C(F)F)o1

conformer	shape	ΔE (kcal/mol)
1	C1-C2-C4-N5 122°; N5-C6-N7-N8 -180°; C6-N7-N8-H27 -122°; C6-N7-B9-O10 -1°; N7-B9-O10-H29 0°; hydrogen bond O10-H···N5 1.86 Å	0.00
2	C1-C2-C4-N5 12°; N5-C6-N7-N8 -180°; C6-N7-N8-H27 124°; C6-N7-B9-O10 0°; N7-B9-O10-H29 0°; hydrogen bond O10-H···N5 1.88 Å	2.71
3	C1-C2-C4-N5 119°; N5-C6-N7-N8 -40°; C6-N7-N8-H27 50°; C6-N7-B9-O10 -1°; N7-B9-O10-H29 -180°; hydrogen bond O10-H···N13 1.89 Å	6.03
4	C1-C2-C4-N5 118°; N5-C6-N7-N8 -171°; C6-N7-N8-H27 50°; C6-N7-B9-O10 -12°; N7-B9-O10-H29 0°; hydrogen bond O10-H···N5 1.88 Å	7.78
5	C1-C2-C4-N5 18°; N5-C6-N7-N8 50°; C6-N7-N8-H27 133°; C6-N7-B9-O10 -5°; N7-B9-O10-H29 -7°	9.45

### CC(C)c1nc(N(N)B(O)O/C=N\O)c(C(F)F)o1

conformer	shape	ΔE (kcal/mol)
1	C1-C2-C4-N5 6°; N5-C6-N7-N8 -180°; C6-N7-N8-H27 122°; C6-N7-B9-O10 0°; N7-B9-O10-H29 0°; hydrogen bond O10-H···N5 1.87 Å	0.00
2	C1-C2-C4-N5 13°; N5-C6-N7-N8 179°; C6-N7-N8-H27 -59°; C6-N7-B9-O10 -2°; N7-B9-O10-H29 1°; hydrogen bond O10-H···N5 1.86 Å	0.24
3	C1-C2-C4-N5 -122°; N5-C6-N7-N8 42°; C6-N7-N8-H27 64°; C6-N7-B9-O10 -4°; N7-B9-O10-H29 5°	5.14
4	C1-C2-C4-N5 53°; N5-C6-N7-N8 151°; C6-N7-N8-H27 -50°; C6-N7-B9-O10 161°; N7-B9-O10-H29 164°; hydrogen bond O10-H···O14 1.86 Å	7.75
5	C1-C2-C4-N5 -123°; N5-C6-N7-N8 -54°; C6-N7-N8-H27 101°; C6-N7-B9-O10 3°; N7-B9-O10-H29 172°	8.76

### C[S@@](=O)[P@@H]CS

conformer	shape	ΔE (kcal/mol)
1	C1-S2-P4-C5 -156°; S2-P4-C5-S6 -75°; P4-C5-S6-H13 77°	0.00
2	C1-S2-P4-C5 -157°; S2-P4-C5-S6 -76°; P4-C5-S6-H13 -58°	0.15
3	C1-S2-P4-C5 -167°; S2-P4-C5-S6 74°; P4-C5-S6-H13 -54°	0.17
4	C1-S2-P4-C5 -163°; S2-P4-C5-S6 159°; P4-C5-S6-H13 -69°	0.45
5	C1-S2-P4-C5 -163°; S2-P4-C5-S6 168°; P4-C5-S6-H13 -166°	1.86

### C[S@@](=O)[P@H]CS

conformer	shape	ΔE (kcal/mol)
1	C1-S2-P4-C5 -89°; S2-P4-C5-S6 93°; P4-C5-S6-H13 56°	0.00
2	C1-S2-P4-C5 -81°; S2-P4-C5-S6 -151°; P4-C5-S6-H13 70°	0.93
3	C1-S2-P4-C5 -86°; S2-P4-C5-S6 -78°; P4-C5-S6-H13 65°	1.02
4	C1-S2-P4-C5 -178°; S2-P4-C5-S6 85°; P4-C5-S6-H13 -58°	1.89
5	C1-S2-P4-C5 -156°; S2-P4-C5-S6 -52°; P4-C5-S6-H13 78°	2.07